Computed conformers (isolated molecules, atoms numbered as in the SMILES, hydrogens last, ±0.1 kcal/mol):

CC[C@H]1CO[C@H](C(C)C)C1:

conformer	shape	ΔE (kcal/mol)
1	C1-C2-C3-C4 -179°; O5-C6-C7-C8 170°	0.00
2	C1-C2-C3-C4 -179°; O5-C6-C7-C8 62°	0.01
3	C1-C2-C3-C4 74°; O5-C6-C7-C8 -180°	0.05
4	C1-C2-C3-C4 65°; O5-C6-C7-C8 -62°	0.11
5	C1-C2-C3-C4 179°; O5-C6-C7-C8 180°	0.22

CC[C@H]1CO[C@@H](C(C)C)C1:

conformer	shape	ΔE (kcal/mol)
1	C1-C2-C3-C4 179°; O5-C6-C7-C8 -58°	0.00
2	C1-C2-C3-C4 63°; O5-C6-C7-C8 -58°	0.04
3	C1-C2-C3-C4 180°; O5-C6-C7-C8 60°	0.59
4	C1-C2-C3-C4 180°; O5-C6-C7-C8 -64°	0.81
5	C1-C2-C3-C4 63°; O5-C6-C7-C8 59°	0.87